## Isomers (computed, isolated molecules, 298.15 K)

### C14H15N (±0.011 eV)

isomer: relative enthalpy (eV)
c1cc([C@@H]2C=C[C@H](C3CC3)C=C2)ccn1: 0.000
c1cc([C@@H]2C=C[C@@H](C3CC3)C=C2)ccn1: 0.004

### C5H4F3NO2 (±0.009 eV)

O=[N+]([O-])/C=C/C=C/C(F)(F)F: 0.000
O=[N+]([O-])/C=C\C=C\C(F)(F)F: 0.105
O=[N+]([O-])/C=C/C=C\C(F)(F)F: 0.127
O=[N+]([O-])/C=C\C=C/C(F)(F)F: 0.193

### C4H4FN5O (±0.009 eV)

Nc1nnc(F)c(/C=N/O)n1: 0.000
Nc1nnc(F)c(/C=N\O)n1: 0.052

### C11H9FO3 (±0.011 eV)

O=C/C(O)=C/C(=O)Cc1ccc(F)cc1: 0.000
O=C/C(O)=C\C(=O)Cc1ccc(F)cc1: 0.194

### C8H9F3O (±0.01 eV)

C=CC/C=C/C(=C)OC(F)(F)F: 0.000
C=CC/C=C\C(=C)OC(F)(F)F: 0.143

### C9H12NPS (±0.02 eV)

CP(C)C[C@H](C#N)c1cccs1: 0.000
CP(C)/N=C/C=C/c1cccs1: 0.290